## Electron affinities of radicals (computed, isolated molecules, 298.15 K, machine-learned potential, ±0.6 kcal/mol)

{"radical": "C[Si](C)(C)C1=C[N]c2ccccc21", "anion": "C[Si](C)(C)c1c[n-]c2ccccc12", "electron_affinity_kcal_per_mol": 61.6}